Tautomers, calculated (gas phase, 298.15 K, machine-learned potential, ±0.5 kcal/mol):

tautomer A,tautomer B,ΔH (A to B) (kcal/mol),ΔG (A to B) (kcal/mol),B at equilibrium (%)
CCc1cccc(CC)n1,CC=C1C=CC=C(CC)N1,21.3,21.1,<1
CCc1cccc(F)n1,CC=C1C=CC=C(F)N1,25.9,25.4,<1
CCc1cccc(N(C)C)n1,CC=C1C=CC=C(N(C)C)N1,25.0,25.3,<1